Calculated enthalpies of isomers (isolated molecules, 298.15 K)

C10H9N (±0.9 kJ/mol)

| isomer | relative enthalpy (kJ/mol) |
| --- | --- |
| Cc1cccc(/C=C/C#N)c1 | 0.0 |
| Cc1cccc(/C=C\C#N)c1 | 2.0 |

C12H14F2N2O3 (±1.2 kJ/mol)

| isomer | relative enthalpy (kJ/mol) |
| --- | --- |
| CC(=O)[C@]1(O)CC[C@@H](O)c2nncc(C(F)F)c2C1 | 0.0 |
| CC(=O)[C@]1(O)CC[C@H](O)c2nncc(C(F)F)c2C1 | 6.3 |

C12H14N2O (±1 kJ/mol)

| isomer | relative enthalpy (kJ/mol) |
| --- | --- |
| C#Cc1ccc([C@H](/C=N/O)CN)cc1C | 0.0 |
| C#Cc1ccc([C@H](/C=N\O)CN)cc1C | 2.7 |

C10H12FNO4 (±1.1 kJ/mol)

| isomer | relative enthalpy (kJ/mol) |
| --- | --- |
| O=[N+]([O-])c1ccc(C[C@H](O)[C@H](O)CF)cc1 | 0.0 |
| O=[N+]([O-])c1ccc(C[C@H](O)[C@@H](O)CF)cc1 | 0.8 |

C15H25F3N2Si (±1.3 kJ/mol)

| isomer | relative enthalpy (kJ/mol) |
| --- | --- |
| C[C@](c1cnc[nH]1)([C@@H]1CCC[C@H](C(F)(F)F)C1)[Si](C)(C)C | 0.0 |
| C[C@](c1cnc[nH]1)([C@H]1CCC[C@@H](C(F)(F)F)C1)[Si](C)(C)C | 1.2 |
| C[C@](c1cnc[nH]1)([C@H]1CCC[C@H](C(F)(F)F)C1)[Si](C)(C)C | 7.2 |
| C[C@](c1cnc[nH]1)([C@@H]1CCC[C@@H](C(F)(F)F)C1)[Si](C)(C)C | 8.0 |

C15H22O3S (±3 kJ/mol)

| isomer | relative enthalpy (kJ/mol) |
| --- | --- |
| CCc1ccoc1S(=O)(=O)[C@H]1CC[C@@H]2CCC[C@H]2C1 | 0.0 |
| CS(=O)(=O)c1cccc(OC2CCCCCCC2)c1 | 1.2 |
| C#C[C@H](O)Cc1cc([C@H](O)C[C@H](C)OCC)c(C)s1 | 150.0 |

C13H9NO2 (±1.1 kJ/mol)

| isomer | relative enthalpy (kJ/mol) |
| --- | --- |
| C#CCC(=O)/C=C(\O)c1ccc(C#N)cc1 | 0.0 |
| C#CCC(=O)/C=C(/O)c1ccc(C#N)cc1 | 57.0 |

C12H23NO (±1 kJ/mol)

| isomer | relative enthalpy (kJ/mol) |
| --- | --- |
| CC[C@H]1C[C@H]2CCCCC[C@@]2(NO)C1 | 0.0 |
| CC[C@H]1C[C@@H]2CCCCC[C@]2(NO)C1 | 9.0 |
| CC[C@H]1C[C@H]2CCCCC[C@]2(NO)C1 | 12.7 |
| CC[C@H]1C[C@@H]2CCCCC[C@@]2(NO)C1 | 12.8 |